Calculated effects of one substituent (isolated molecules, 298.15 K, from a machine-learned potential, ±0.5 kcal/mol)

Addition of hydrogen cyanide to the carbonyl group with C#N:

substituent: molecule | product | reaction enthalpy (kcal/mol)
dimethylamino: C#CCC(=O)CN(C)C | C#CCC(O)(C#N)CN(C)C | -14.0
dimethoxyphosphoryloxy: C#CCC(=O)COP(=O)(OC)OC | C#CCC(O)(C#N)COP(=O)(OC)OC | -14.0
methoxycarbonyl: C#CCC(=O)CC(=O)OC | C#CCC(O)(C#N)CC(=O)OC | -13.9
fluoro: C#CCC(=O)CF | C#CCC(O)(C#N)CF | -13.3
nitro: C#CCC(=O)C[N+](=O)[O-] | C#CCC(O)(C#N)C[N+](=O)[O-] | -13.1
acetoxy: C#CCC(=O)COC(C)=O | C#CCC(O)(C#N)COC(C)=O | -13.0
phenyl: C#CCC(=O)Cc1ccccc1 | C#CCC(O)(C#N)Cc1ccccc1 | -12.5
methylthio: C#CCC(=O)CSC | C#CCC(O)(C#N)CSC | -12.5
ethyl: C#CCC(=O)CCC | C#CCC(O)(C#N)CCC | -12.2
trifluoromethyl: C#CCC(=O)CC(F)(F)F | C#CCC(O)(C#N)CC(F)(F)F | -11.0
nitrooxy: C#CCC(=O)CO[N+](=O)[O-] | C#CCC(O)(C#N)CO[N+](=O)[O-] | -10.9
tert-butyl: C#CCC(=O)CC(C)(C)C | C#CCC(O)(C#N)CC(C)(C)C | -9.8

Bond dissociation enthalpy:

substituent: molecule | product | bond dissociation enthalpy (kcal/mol)
ethynyl: C#CCC#CCC#N | C#C[CH2] + [C]#CCC#N | 111.9
dimethylamino: CN(C)CC#CCC#N | [CH2]N(C)C + [C]#CCC#N | 117.5
nitro: N#CCC#CC[N+](=O)[O-] | [C]#CCC#N + [CH2][N+](=O)[O-] | 120.6
carbamoyl: N#CCC#CCC(N)=O | [C]#CCC#N + [CH2]C(N)=O | 123.3
cyclopropyl: N#CCC#CCC1CC1 | [C]#CCC#N + [CH2]C1CC1 | 123.5
fluoro: N#CCC#CCF | [C]#CCC#N + [CH2]F | 123.8
methyl: CCC#CCC#N | [CH2]C + [C]#CCC#N | 125.9
trifluoromethyl: N#CCC#CCC(F)(F)F | [C]#CCC#N + [CH2]C(F)(F)F | 126.4
ethyl: CCCC#CCC#N | [CH2]CC + [C]#CCC#N | 126.6
isopropyl: CC(C)CC#CCC#N | [CH2]C(C)C + [C]#CCC#N | 127.3
hydroxymethyl: N#CCC#CCCO | [C]#CCC#N + [CH2]CO | 127.3
aminomethyl: N#CCC#CCCN | [C]#CCC#N + [CH2]CN | 127.4

trifluoromethyl: OCCc1cccc(C(F)(F)F)c1 | [CH2]O + [CH2]c1cccc(C(F)(F)F)c1 | 75.5
aminomethyl: NCc1cccc(CCO)c1 | [CH2]c1cccc(CN)c1 + [CH2]O | 75.5
formyl: O=Cc1cccc(CCO)c1 | [CH2]c1cccc(C=O)c1 + [CH2]O | 75.6
H: OCCc1ccccc1 | [CH2]O + [CH2]c1ccccc1 | 75.6
vinyl: C=Cc1cccc(CCO)c1 | [CH2]c1cccc(C=C)c1 + [CH2]O | 75.7
hydroxy: OCCc1cccc(O)c1 | [CH2]O + [CH2]c1cccc(O)c1 | 75.7
methylsulfonyl: CS(=O)(=O)c1cccc(CCO)c1 | [CH2]c1cccc(S(C)(=O)=O)c1 + [CH2]O | 75.7
mercapto: OCCc1cccc(S)c1 | [CH2]O + [CH2]c1cccc(S)c1 | 75.7
methoxycarbonyl: COC(=O)c1cccc(CCO)c1 | [CH2]c1cccc(C(=O)OC)c1 + [CH2]O | 75.7
cyclopropyl: OCCc1cccc(C2CC2)c1 | [CH2]O + [CH2]c1cccc(C2CC2)c1 | 75.8
benzyl: OCCc1cccc(Cc2ccccc2)c1 | [CH2]O + [CH2]c1cccc(Cc2ccccc2)c1 | 75.9
acetoxy: CC(=O)Oc1cccc(CCO)c1 | [CH2]c1cccc(OC(C)=O)c1 + [CH2]O | 76.6